Reaction enthalpies from bond strengths, calculated (isolated molecules, 298.15 K, bond dissociation enthalpies in kcal/mol, ±0.6 kcal/mol)

CC(=O)C1CCCC(C(F)(F)F)O1 + O → CC(=O)C1CCCC(O)O1 + FC(F)F
Broken: C-C in CC(=O)C1CCCC(C(F)(F)F)O1 96.1, O-H in O 118.6
Formed: C-O in CC(=O)C1CCCC(O)O1 99.8, C-H in FC(F)F 106.6
ΔH = 214.7 - 206.4 = 8.3 kcal/mol

CC(=O)C1CCCC(F)O1 + ClCl → Cl + O=C(CCl)C1CCCC(F)O1
Broken: H-C in CC(=O)C1CCCC(F)O1 95.7, Cl-Cl in ClCl 57.8
Formed: H-Cl in Cl 103.0, C-Cl in O=C(CCl)C1CCCC(F)O1 74.4
ΔH = 153.5 - 177.4 = -23.9 kcal/mol

CC(=O)C1CCCC(O)O1 + Cl → CC(=O)C1CCCC(Cl)O1 + O
Broken: C-O in CC(=O)C1CCCC(O)O1 99.8, Cl-H in Cl 103.0
Formed: C-Cl in CC(=O)C1CCCC(Cl)O1 85.1, O-H in O 118.6
ΔH = 202.8 - 203.7 = -0.9 kcal/mol

CC(=O)C1CCCC(S(C)(=O)=O)O1 + N → CS(N)(=O)=O + CC(=O)C1CCCCO1
Broken: S-C in CC(=O)C1CCCC(S(C)(=O)=O)O1 67.5, N-H in N 107.2
Formed: S-N in CS(N)(=O)=O 78.4, C-H in CC(=O)C1CCCCO1 96.5
ΔH = 174.7 - 174.9 = -0.2 kcal/mol